**Geometry (computed, gas phase, Å, at the energy minimum)**

32
C10H18F3P
H 2.1246 -3.3609 -0.3562
C 0.2069 1.2275 0.6361
C -0.4535 -0.1806 -1.4634
H 0.5428 0.9511 1.6404
C -1.6831 -1.0006 -1.0697
H -3.1878 0.5189 -0.8851
H -1.3659 -1.8848 -0.5106
H -1.5936 2.0974 -0.1783
H 3.3002 -0.5398 0.4327
C -2.7316 -0.2528 -0.2572
C 0.5755 0.0935 -0.3543
C 1.0043 2.4703 0.3045
F 0.7408 2.9267 -0.9295
H 0.7359 -2.8993 -1.3360
C 1.5842 -2.5120 -0.7742
F 0.7502 3.4740 1.1553
H 2.2477 -1.9734 -1.4542
C -2.2088 0.4115 1.0115
H -1.3727 2.3253 1.5384
H -1.7074 -0.3262 1.6436
H 1.5015 0.3842 -0.8588
C -1.2760 1.5936 0.7373
H 3.1452 -1.7837 1.6923
H -3.5300 -0.9498 0.0051
H -0.7660 0.7687 -1.9066
C 2.6628 -0.9221 1.2313
H 0.0710 -0.7176 -2.2555
H -3.0644 0.7783 1.5803
F 2.3271 2.2483 0.3618
P 1.0138 -1.4430 0.6074
H 2.5602 -0.1531 1.9954
H -2.1538 -1.3695 -1.9835
SMILES: CP(C)[C@H]1CCCCC[C@@H]1C(F)(F)F